**Conformers of C=C[C@@H](Cc1ccccc1)N/C=C\c1ccco1 (calculated, gas phase, atoms numbered as in the SMILES, hydrogens last, ±0.4 kJ/mol)**

conformer: shape | energy above the lowest (kJ/mol)
- 1: C1-C2-C3-C4 115°; C2-C3-C4-C5 177°; C3-C4-C5-C6 -105°; C2-C3-N11-C12 62°; C3-N11-C12-C13 150° | 0.00
- 2: C1-C2-C3-C4 -131°; C2-C3-C4-C5 -180°; C3-C4-C5-C6 78°; C2-C3-N11-C12 146°; C3-N11-C12-C13 153° | 3.42
- 3: C1-C2-C3-C4 0°; C2-C3-C4-C5 -179°; C3-C4-C5-C6 -98°; C2-C3-N11-C12 146°; C3-N11-C12-C13 158° | 6.15
- 4: C1-C2-C3-C4 114°; C2-C3-C4-C5 -66°; C3-C4-C5-C6 100°; C2-C3-N11-C12 63°; C3-N11-C12-C13 156° | 7.16
- 5: C1-C2-C3-C4 117°; C2-C3-C4-C5 177°; C3-C4-C5-C6 71°; C2-C3-N11-C12 63°; C3-N11-C12-C13 146° | 7.74